Conformers (computed, isolated molecules, atoms numbered as in the SMILES, hydrogens last, from a machine-learned potential, ±0.4 kJ/mol):

C[Si](C)(CC(F)(F)F)c1cnc2c(Br)cc([N+](=O)[O-])cc2n1:

| conformer | shape | energy above the lowest (kJ/mol) |
| --- | --- | --- |
| 1 | C1-Si2-C4-C5 170°; Si2-C4-C5-F6 51°; C1-Si2-C9-C10 -123°; C15-C16-N17-O18 -179° | 0.0 |
| 2 | C1-Si2-C4-C5 69°; Si2-C4-C5-F6 -59°; C1-Si2-C9-C10 -10°; C15-C16-N17-O18 179° | 1.4 |
| 3 | C1-Si2-C4-C5 63°; Si2-C4-C5-F6 -60°; C1-Si2-C9-C10 -61°; C15-C16-N17-O18 -1° | 2.8 |

C[Si](C)(CC(F)F)[C@](C#N)(CCl)N(O)c1nnon1:

| conformer | shape | energy above the lowest (kJ/mol) |
| --- | --- | --- |
| 1 | C1-Si2-C4-C5 -18°; Si2-C4-C5-F6 -175°; C1-Si2-C8-C9 80°; Si2-C8-C11-Cl12 -60°; Si2-C8-N13-O14 -34° | 0.0 |
| 2 | C1-Si2-C4-C5 -164°; Si2-C4-C5-F6 159°; C1-Si2-C8-C9 75°; Si2-C8-C11-Cl12 -62°; Si2-C8-N13-O14 -30° | 0.4 |
| 3 | C1-Si2-C4-C5 156°; Si2-C4-C5-F6 174°; C1-Si2-C8-C9 -174°; Si2-C8-C11-Cl12 -62°; Si2-C8-N13-O14 -24° | 6.2 |
| 4 | C1-Si2-C4-C5 21°; Si2-C4-C5-F6 70°; C1-Si2-C8-C9 177°; Si2-C8-C11-Cl12 -71°; Si2-C8-N13-O14 45° | 6.4 |
| 5 | C1-Si2-C4-C5 -42°; Si2-C4-C5-F6 -172°; C1-Si2-C8-C9 38°; Si2-C8-C11-Cl12 54°; Si2-C8-N13-O14 54° | 9.2 |

C[Si](C)(CC(F)F)[C@]12C[C@H]3CSS[C@H]3[C@@H]1CCO2:

| conformer | shape | energy above the lowest (kJ/mol) |
| --- | --- | --- |
| 1 | C1-Si2-C4-C5 168°; Si2-C4-C5-F6 59°; C1-Si2-C8-C9 154° | 0.0 |
| 2 | C1-Si2-C4-C5 69°; Si2-C4-C5-F6 64°; C1-Si2-C8-C9 42° | 5.0 |
| 3 | C1-Si2-C4-C5 -53°; Si2-C4-C5-F6 -180°; C1-Si2-C8-C9 -30° | 5.3 |
| 4 | C1-Si2-C4-C5 168°; Si2-C4-C5-F6 176°; C1-Si2-C8-C9 155° | 6.0 |

C[Si](C)(CC(F)F)[C@]12C[C@H]3CSS[C@@H]3[C@H]1CCO2:

| conformer | shape | energy above the lowest (kJ/mol) |
| --- | --- | --- |
| 1 | C1-Si2-C4-C5 -76°; Si2-C4-C5-F6 177°; C1-Si2-C8-C9 43° | 0.0 |
| 2 | C1-Si2-C4-C5 59°; Si2-C4-C5-F6 -63°; C1-Si2-C8-C9 172° | 1.2 |
| 3 | C1-Si2-C4-C5 60°; Si2-C4-C5-F6 -60°; C1-Si2-C8-C9 50° | 3.5 |
| 4 | C1-Si2-C4-C5 -46°; Si2-C4-C5-F6 -175°; C1-Si2-C8-C9 -63° | 3.8 |
| 5 | C1-Si2-C4-C5 46°; Si2-C4-C5-F6 57°; C1-Si2-C8-C9 -68° | 3.8 |

C[Si](C)(CC(F)F)[C@]12C[C@H]3CSS[C@@H]3[C@@H]1CCO2:

| conformer | shape | energy above the lowest (kJ/mol) |
| --- | --- | --- |
| 1 | C1-Si2-C4-C5 -59°; Si2-C4-C5-F6 178°; C1-Si2-C8-C9 -23° | 0.0 |
| 2 | C1-Si2-C4-C5 38°; Si2-C4-C5-F6 58°; C1-Si2-C8-C9 -24° | 1.8 |
| 3 | C1-Si2-C4-C5 -10°; Si2-C4-C5-F6 -57°; C1-Si2-C8-C9 -26° | 2.8 |
| 4 | C1-Si2-C4-C5 -45°; Si2-C4-C5-F6 -175°; C1-Si2-C8-C9 -149° | 3.7 |
| 5 | C1-Si2-C4-C5 14°; Si2-C4-C5-F6 179°; C1-Si2-C8-C9 102° | 4.2 |

C[Si](C)(CC(F)F)[C@H]1CCO1:

| conformer | shape | energy above the lowest (kJ/mol) |
| --- | --- | --- |
| 1 | C1-Si2-C4-C5 84°; Si2-C4-C5-F6 -173°; C1-Si2-C8-C9 88° | 0.0 |
| 2 | C1-Si2-C4-C5 -50°; Si2-C4-C5-F6 -58°; C1-Si2-C8-C9 -171° | 3.4 |
| 3 | C1-Si2-C4-C5 64°; Si2-C4-C5-F6 -58°; C1-Si2-C8-C9 -42° | 3.7 |
| 4 | C1-Si2-C4-C5 75°; Si2-C4-C5-F6 -176°; C1-Si2-C8-C9 -43° | 4.1 |
| 5 | C1-Si2-C4-C5 -62°; Si2-C4-C5-F6 -59°; C1-Si2-C8-C9 -45° | 5.9 |